**Electron affinities of radicals (computed, isolated molecules, 298.15 K, from a machine-learned potential, ±0.6 kcal/mol)**

radical: anion | electron affinity (kcal/mol)
N#CN1CCC([NH])CC1: N#CN1CCC([NH-])CC1 | 33.6
[NH]Cc1ccc2ccc(Br)cc2n1: [NH-]Cc1ccc2ccc(Br)cc2n1 | 34.2
CS(=O)(=O)[CH]Oc1cccc(-c2ccccc2)c1: CS(=O)(=O)[CH-]Oc1cccc(-c2ccccc2)c1 | 52.8
[CH2]S(=O)(=O)COc1cccc(-c2ccccc2)c1: [CH2-]S(=O)(=O)COc1cccc(-c2ccccc2)c1 | 60.1